# Geometry, computed (isolated molecules, Å, at the energy minimum)

## C#C[C@H]1CC(=O)OC1=O, C6H4O3

Rotational constants (GHz): 3.169, 1.308, 0.968

13
C#C[C@H]1CC(=O)OC1=O C6H4O3
C -2.02 0.49 1.91
C -1.34 0.14 0.98
C -0.51 -0.26 -0.15
C 0.38 0.84 -0.73
C 1.65 0.11 -1.08
O 2.56 0.47 -1.76
O 1.67 -1.13 -0.46
C 0.48 -1.37 0.20
O 0.31 -2.32 0.88
H -2.62 0.79 2.73
H -1.15 -0.68 -0.93
H -0.03 1.34 -1.60
H 0.62 1.59 0.02

## CS/C(=N/[C@H]1CCSCSC1)Oc1nnon1, C8H12N4O2S3

Rotational constants (GHz): 0.558, 0.232, 0.207

29
CS/C(=N/[C@H]1CCSCSC1)Oc1nnon1 C8H12N4O2S3
C 1.45 2.42 1.54
S 0.16 3.09 0.48
C -0.33 1.62 -0.30
N 0.24 0.51 -0.19
C -0.29 -0.70 -0.80
C 0.74 -1.30 -1.75
C 2.13 -1.54 -1.20
S 2.26 -2.75 0.15
C 1.78 -1.70 1.53
S 0.01 -1.60 1.92
C -0.77 -1.67 0.29
O -1.46 1.87 -1.12
C -2.64 1.66 -0.56
N -3.78 2.06 -1.21
N -4.75 1.73 -0.47
O -4.24 1.12 0.66
N -2.88 1.08 0.58
H 1.76 3.23 2.20
H 1.05 1.59 2.12
H 2.29 2.09 0.94
H -1.17 -0.47 -1.41
H 0.33 -2.23 -2.14
H 0.84 -0.62 -2.61
H 2.59 -0.61 -0.85
H 2.77 -1.94 -1.99
H 2.16 -0.70 1.33
H 2.25 -2.10 2.42
H -1.81 -1.47 0.53
H -0.70 -2.69 -0.09

## C=Cc1ccc2ccnc(CC)c2c1, C13H13N

Rotational constants (GHz): 1.145, 0.523, 0.371

27
C=Cc1ccc2ccnc(CC)c2c1 C13H13N
C 2.52 -1.71 3.12
C 2.04 -1.53 1.89
C 1.10 -0.49 1.46
C 0.60 0.49 2.36
C -0.27 1.45 1.93
C -0.70 1.50 0.58
C -1.60 2.47 0.10
C -1.96 2.43 -1.22
N -1.50 1.51 -2.11
C -0.66 0.59 -1.68
C -0.22 -0.42 -2.70
C -1.05 -1.71 -2.60
C -0.21 0.53 -0.32
C 0.69 -0.45 0.15
H 2.25 -1.07 3.95
H 3.21 -2.52 3.33
H 2.35 -2.22 1.11
H 0.92 0.48 3.39
H -0.64 2.20 2.62
H -2.00 3.23 0.76
H -2.65 3.16 -1.63
H 0.84 -0.65 -2.58
H -0.35 0.02 -3.68
H -2.10 -1.49 -2.76
H -0.95 -2.17 -1.61
H -0.73 -2.43 -3.34
H 1.07 -1.20 -0.54

## O=C(O)CCCC(Br)Br, C5H8Br2O2

Rotational constants (GHz): 1.042, 0.351, 0.273

17
O=C(O)CCCC(Br)Br C5H8Br2O2
O -2.07 0.69 0.83
C -1.91 -0.50 0.73
O -2.94 -1.37 0.66
C -0.59 -1.22 0.68
C 0.59 -0.27 0.57
C 0.66 0.39 -0.80
C 1.75 1.43 -0.90
Br 1.66 2.36 -2.59
Br 3.52 0.64 -0.68
H -3.75 -0.84 0.72
H -0.53 -1.81 1.59
H -0.62 -1.93 -0.14
H 0.52 0.49 1.34
H 1.51 -0.83 0.75
H -0.28 0.91 -1.00
H 0.80 -0.35 -1.59
H 1.68 2.19 -0.13

## CC(=O)NCC(=O)NCN(C)C, C7H15N3O2

Rotational constants (GHz): 1.158, 0.705, 0.543

27
CC(=O)NCC(=O)NCN(C)C C7H15N3O2
C -0.28 -0.35 3.25
C -1.04 0.04 2.00
O -1.16 1.20 1.66
N -1.58 -0.98 1.29
C -2.34 -0.75 0.08
C -1.42 -0.59 -1.14
O -1.33 -1.47 -1.98
N -0.75 0.58 -1.17
C 0.30 0.85 -2.14
N 1.64 0.60 -1.69
C 1.86 -0.80 -1.37
C 2.03 1.45 -0.59
H -0.18 -1.42 3.37
H -0.81 0.06 4.11
H 0.70 0.11 3.21
H -1.37 -1.93 1.56
H -2.93 0.15 0.22
H -2.98 -1.60 -0.10
H -0.86 1.19 -0.36
H 0.23 1.90 -2.43
H 0.09 0.23 -3.01
H 1.30 -1.12 -0.48
H 2.92 -0.96 -1.17
H 1.55 -1.43 -2.21
H 3.09 1.30 -0.37
H 1.46 1.25 0.33
H 1.89 2.50 -0.86

## CC(=O)N/C=C(/O)CC(F)(F)F, C6H8F3NO2

Rotational constants (GHz): 1.504, 0.511, 0.413

20
CC(=O)N/C=C(/O)CC(F)(F)F C6H8F3NO2
C 1.09 -1.49 2.73
C 1.37 -0.28 1.88
O 2.22 0.54 2.16
N 0.58 -0.16 0.76
C 0.83 0.85 -0.18
C -0.07 1.25 -1.08
O 0.20 2.18 -2.05
C -1.48 0.77 -1.15
C -1.66 -0.49 -1.95
F -1.18 -0.38 -3.19
F -2.95 -0.82 -2.05
F -1.03 -1.53 -1.37
H 0.27 -2.10 2.36
H 0.86 -1.16 3.74
H 2.00 -2.09 2.78
H -0.01 -0.93 0.51
H 1.82 1.29 -0.12
H 1.12 2.44 -2.00
H -1.87 0.57 -0.15
H -2.10 1.54 -1.61